## Dissociation curves of COC/C=N/O and acetonitrile, CC#N, O···C (calculated, gas phase, molecules kept rigid in the shapes that they have in contact, zero with the same shapes far apart, ±0.1 kcal/mol)

distance (Å),interaction energy (kcal/mol)
2.76,-3.3
2.96,-5.3
3.16,-5.7
3.36,-5.5
3.56,-4.9
3.86,-3.9
4.16,-3.1
4.66,-2.0
5.16,-1.4
6.16,-0.7
7.16,-0.4
9.16,-0.1